Conformers, calculated (gas phase, atoms numbered as in the SMILES, hydrogens last, from a machine-learned potential, ±0.004 eV)

N#C/N=C/C=C\S

conformer: shape | energy above the lowest (eV)
1: N3-C4-C5-C6 0°; C5-C6-S7-H11 0° | 0.000
2: N3-C4-C5-C6 0°; C5-C6-S7-H11 180° | 0.046
3: N3-C4-C5-C6 -180°; C5-C6-S7-H11 -179° | 0.083
4: N3-C4-C5-C6 -180°; C5-C6-S7-H11 -1° | 0.116

N#C/N=C\C=C\S

1: N3-C4-C5-C6 180°; C5-C6-S7-H11 0° | 0.000
2: N3-C4-C5-C6 180°; C5-C6-S7-H11 -180° | 0.026
3: N3-C4-C5-C6 0°; C5-C6-S7-H11 -180° | 0.110
4: N3-C4-C5-C6 0°; C5-C6-S7-H11 0° | 0.119

N#C/N=C\C=C/c1ccco1

1: N3-C4-C5-C6 -179°; C5-C6-C7-C8 180° | 0.000
2: N3-C4-C5-C6 -171°; C5-C6-C7-C8 25° | 0.082
3: N3-C4-C5-C6 -48°; C5-C6-C7-C8 170° | 0.226

N#C/N=C/C=C/c1cccs1

1: N3-C4-C5-C6 180°; C5-C6-C7-C8 180° | 0.000
2: N3-C4-C5-C6 180°; C5-C6-C7-C8 0° | 0.042
3: N3-C4-C5-C6 0°; C5-C6-C7-C8 -180° | 0.091
4: N3-C4-C5-C6 0°; C5-C6-C7-C8 0° | 0.145

N#C/N=C\C=C/c1cccs1

1: N3-C4-C5-C6 -172°; C5-C6-C7-C8 33° | 0.000
2: N3-C4-C5-C6 -50°; C5-C6-C7-C8 161° | 0.203
3: N3-C4-C5-C6 -46°; C5-C6-C7-C8 -26° | 0.209

N#C/N=C\C=C\c1cccs1

1: N3-C4-C5-C6 -180°; C5-C6-C7-C8 179° | 0.000
2: N3-C4-C5-C6 -180°; C5-C6-C7-C8 0° | 0.033
3: N3-C4-C5-C6 0°; C5-C6-C7-C8 -180° | 0.114
4: N3-C4-C5-C6 0°; C5-C6-C7-C8 -1° | 0.178